**Conformers of CCCN(C)C(=O)COC(C)=O, computed (gas phase, atoms numbered as in the SMILES, hydrogens last, ±0.1 kcal/mol)**

conformer	shape	energy above the lowest (kcal/mol)
1	C1-C2-C3-N4 -61°; C2-C3-N4-C5 -68°; C3-N4-C6-O7 8°; N4-C6-C8-O9 170°; C6-C8-O9-C10 -70°	0.00
2	C1-C2-C3-N4 -63°; C2-C3-N4-C5 -66°; C3-N4-C6-O7 -172°; N4-C6-C8-O9 -179°; C6-C8-O9-C10 73°	0.11
3	C1-C2-C3-N4 180°; C2-C3-N4-C5 80°; C3-N4-C6-O7 -8°; N4-C6-C8-O9 -175°; C6-C8-O9-C10 72°	0.57
4	C1-C2-C3-N4 -58°; C2-C3-N4-C5 -66°; C3-N4-C6-O7 4°; N4-C6-C8-O9 179°; C6-C8-O9-C10 75°	0.77
5	C1-C2-C3-N4 -179°; C2-C3-N4-C5 94°; C3-N4-C6-O7 3°; N4-C6-C8-O9 175°; C6-C8-O9-C10 -72°	0.82